Electron affinities of radicals, computed (gas phase, 298.15 K, ±0.03 eV)

radical	anion	electron affinity (eV)
CC(C)c1cc(O)ccc1Oc1[nH]nnc1[S]	CC(C)c1cc(O)ccc1Oc1[nH]nnc1[S-]	2.472
[CH2]S(=O)(=O)c1cnc(Cl)c(C(C)C)c1	[CH2-]S(=O)(=O)c1cnc(Cl)c(C(C)C)c1	2.702
CC(C)c1cc([O])ccc1Oc1[nH]nnc1S	CC(C)c1cc([O-])ccc1Oc1[nH]nnc1S	2.828
[CH2]S(=O)(=O)C#CC(N)P(C)NS(=O)(=O)c1cc(C(C)C)nnn1	[CH2-]S(=O)(=O)C#CC(N)P(C)NS(=O)(=O)c1cc(C(C)C)nnn1	2.979
CC(C)c1cc(O)ccc1OC1=C(S)N=N[N]1	CC(C)c1cc(O)ccc1Oc1[n-]nnc1S	3.176
CC(C)c1cc(S(=O)(=O)[N]C2CCC2)ccc1F	CC(C)c1cc(S(=O)(=O)[N-]C2CCC2)ccc1F	3.184
CC(C)c1cc(S(=O)(=O)[N]P(C)C(N)C#CS(C)(=O)=O)nnn1	CC(C)c1cc(S(=O)(=O)[N-]P(C)C(N)C#CS(C)(=O)=O)nnn1	3.837